Reaction thermochemistry, computed (isolated molecules, 298.15 K, machine-learned potential, ±0.6 kcal/mol):

reaction: ΔH (kcal/mol); ΔG (kcal/mol)
CCCC=CBr + O (water) = CCCCC(O)Br: -13.4; -2.6
CCCC=CC(=O)OC + O (water) = CCCC=CC(=O)O + CO (methanol): 4.9; 3.7
CCCC=CC(=O)OO + BrBr (bromine) = CCCC(Br)C(Br)C(=O)OO: -22.2; -10.0
CCCC=CC(C)(C)C + BrBr (bromine) = CCCC(Br)C(Br)C(C)(C)C: -25.7; -13.4
CCCC=CC(C)C + BrBr (bromine) = CCCC(Br)C(Br)C(C)C: -29.7; -17.4
CCCC=CC=O + O (water) = CCCC(O)CC=O: -8.7; 3.1
CCCC=CCC(C)=O + O (water) = CCCC=CCC(C)(O)O: -7.4; 4.7
CCCC=CCCl + ClCl (chlorine) = ClCC=CCCCCl + Cl (hydrogen chloride): -29.4; -28.4